# Conformers (computed, isolated molecules, atoms numbered as in the SMILES, hydrogens last, from a machine-learned potential, ±0.4 kJ/mol)

## ONc1cccc2c(B(O)O)c(O)c(B(O)O)cc12

{"conformer": "1", "shape": "H20-O1-N2-C3 -51°; O1-N2-C3-C4 -13°; C7-C8-B9-O10 171°; C8-B9-O10-H25 3°; C8-B9-O11-H26 -179°; hydrogen bond O13-H···O17 1.76 Å", "relative_energy_kj_per_mol": 0.0}
{"conformer": "2", "shape": "H20-O1-N2-C3 -120°; O1-N2-C3-C4 14°; C7-C8-B9-O10 9°; C8-B9-O10-H25 179°; C8-B9-O11-H26 -4°; hydrogen bond O13-H···O16 1.78 Å", "relative_energy_kj_per_mol": 0.5}
{"conformer": "3", "shape": "H20-O1-N2-C3 48°; O1-N2-C3-C4 -117°; C7-C8-B9-O10 33°; C8-B9-O10-H25 4°; C8-B9-O11-H26 -10°; hydrogen bond O13-H···O16 1.78 Å", "relative_energy_kj_per_mol": 9.4}
{"conformer": "4", "shape": "H20-O1-N2-C3 47°; O1-N2-C3-C4 -114°; C7-C8-B9-O10 145°; C8-B9-O10-H25 10°; C8-B9-O11-H26 -4°; hydrogen bond O13-H···O17 1.78 Å", "relative_energy_kj_per_mol": 10.3}
{"conformer": "5", "shape": "H20-O1-N2-C3 125°; O1-N2-C3-C4 109°; C7-C8-B9-O10 -114°; C8-B9-O10-H25 -177°; C8-B9-O11-H26 -179°; hydrogen bond O13-H···O17 1.85 Å", "relative_energy_kj_per_mol": 39.7}

## NS(=O)(=O)C#CC1(C(=O)Nc2cncnc2C(F)F)CCCCC1

{"conformer": "1", "shape": "H25-N1-S2-O3 -6°; C6-C7-C8-O9 -144°; C7-C8-N10-C11 176°; C8-N10-C11-C12 10°; N15-C16-C17-F18 124°; C6 on C7 equatorial; C8 on C7 axial", "relative_energy_kj_per_mol": 0.0}
{"conformer": "2", "shape": "H25-N1-S2-O3 -1°; C6-C7-C8-O9 -142°; C7-C8-N10-C11 174°; C8-N10-C11-C12 15°; N15-C16-C17-F18 127°; C6 on C7 equatorial; C8 on C7 axial", "relative_energy_kj_per_mol": 0.6}
{"conformer": "3", "shape": "H25-N1-S2-O3 44°; C6-C7-C8-O9 160°; C7-C8-N10-C11 -178°; C8-N10-C11-C12 16°; N15-C16-C17-F18 -114°", "relative_energy_kj_per_mol": 7.6}
{"conformer": "4", "shape": "H25-N1-S2-O3 11°; C6-C7-C8-O9 -162°; C7-C8-N10-C11 179°; C8-N10-C11-C12 -6°; N15-C16-C17-F18 117°", "relative_energy_kj_per_mol": 13.1}

## c1ccc2c3c(ccc2c1)CCCCN3

{"conformer": "1", "shape": "differs in other angles", "relative_energy_kj_per_mol": 0.0}
{"conformer": "2", "shape": "differs in other angles", "relative_energy_kj_per_mol": 8.3}
{"conformer": "3", "shape": "differs in other angles", "relative_energy_kj_per_mol": 11.8}

## COC[C@](N)(C#N)CCC#N

{"conformer": "1", "shape": "C1-O2-C3-C4 179°; O2-C3-C4-N5 58°; C3-C4-N5-H17 -48°; C3-C4-C8-C9 -180°; C4-C8-C9-C10 -179°", "relative_energy_kj_per_mol": 0.0}
{"conformer": "2", "shape": "C1-O2-C3-C4 -178°; O2-C3-C4-N5 58°; C3-C4-N5-H17 -56°; C3-C4-C8-C9 165°; C4-C8-C9-C10 64°", "relative_energy_kj_per_mol": 0.6}
{"conformer": "3", "shape": "C1-O2-C3-C4 179°; O2-C3-C4-N5 -58°; C3-C4-N5-H17 48°; C3-C4-C8-C9 175°; C4-C8-C9-C10 176°", "relative_energy_kj_per_mol": 0.9}
{"conformer": "4", "shape": "C1-O2-C3-C4 -175°; O2-C3-C4-N5 -66°; C3-C4-N5-H17 174°; C3-C4-C8-C9 62°; C4-C8-C9-C10 -77°", "relative_energy_kj_per_mol": 1.5}
{"conformer": "5", "shape": "C1-O2-C3-C4 179°; O2-C3-C4-N5 60°; C3-C4-N5-H17 -51°; C3-C4-C8-C9 -60°; C4-C8-C9-C10 -171°", "relative_energy_kj_per_mol": 3.3}